**Computed enthalpies of isomers (isolated molecules, 298.15 K, ±1.2 kJ/mol)**

C19H27BrN2O

isomer	ΔH relative to the lowest isomer listed (kJ/mol)
CO[C@@H](N[C@@H]1C[C@@H](Br)[C@@H]2CCC[C@]23CCC[C@@H]13)c1cccnc1	91
CO[C@@H](N[C@@H]1C[C@H](Br)[C@@H]2CCC[C@@]23CCC[C@H]13)c1cccnc1	27
CO[C@@H](N[C@@H]1C[C@@H](Br)[C@@H]2CCC[C@@]23CCC[C@H]13)c1cccnc1	11
CO[C@@H](N[C@@H]1C[C@H](Br)[C@H]2CCC[C@]23CCC[C@H]13)c1cccnc1	0

C6H11BrFN5O

isomer	ΔH relative to the lowest isomer listed (kJ/mol)
C[C@](F)(Br)N(N)[C@](C)(N)c1ncon1	4
C[C@@](F)(Br)N(N)[C@](C)(N)c1ncon1	0